**Reaction energies, calculated (isolated molecules, 298.15 K, machine-learned potential, ±3 kJ/mol)**

reaction	type	heat of reaction (kJ/mol)	Gibbs energy of reaction (kJ/mol)	log10 K
C=CC(N=C=O)C(N)=O + ClCl (chlorine) -> C=CC(Cl)(N=C=O)C(N)=O + Cl (hydrogen chloride)	chlorination of a saturated carbon	-115	-109	19.2
C=CC(N=C=O)C(N)=O + C (methane) -> C=CC (propene) + NC(=O)CN=C=O	exchange of groups with methane	18	7	-1.3
C=CC(N=C=O)C(N)=O + C=CC=C (1,3-butadiene) -> NC(=O)C(N=C=O)C1CC=CCC1	Diels-Alder reaction with 1,3-butadiene	-175	-112	19.6
C=CC(N=C=O)C(N)=O + Cl (hydrogen chloride) -> CC(Cl)C(N=C=O)C(N)=O	addition of hydrogen chloride to the C=C bond	-79	-33	5.7
C=CC(N=C=O)C(N)=O + O (water) -> C=CC(N=C=O)C(=O)O + N (ammonia)	hydrolysis of the C(=O)-N bond	11	13	-2.2
C=CC(N=C=O)C(N)=O + O (water) -> NC(=O)C(CCO)N=C=O	addition of water to the C=C bond	-49	1	-0.2
C=CC(N=C=O)C(N)=O + BrBr (bromine) -> NC(=O)C(N=C=O)C(Br)CBr	addition of bromine to the C=C bond	-118	-67	11.7
C=CC(N=C=O)C(N)=O + C (methane) -> C=C (ethylene) + CC(N=C=O)C(N)=O	exchange of groups with methane	15	10	-1.8
C=CC(N=C=O)NC(C)=O + C (methane) -> C=CC (propene) + CC(=O)NCN=C=O	exchange of groups with methane	32	18	-3.2
C=CC(N=C=O)NC(C)=O + ClCl (chlorine) -> C=CC(Cl)(N=C=O)NC(C)=O + Cl (hydrogen chloride)	chlorination of a saturated carbon	-106	-103	18.0
C=CC(N=C=O)NC(C)=O + C (methane) -> C=CC(N=C=O)NC=O + CC (ethane)	exchange of groups with methane	40	39	-6.8
C=CC(N=C=O)NC(C)=O + [H][H] (hydrogen) -> CCC(N=C=O)NC(C)=O	hydrogenation of the C=C bond	-128	-94	16.5
C=CC(N=C=O)NC(C)=O + ClCl (chlorine) -> C=CC(N=C=O)NC(=O)CCl + Cl (hydrogen chloride)	chlorination of a saturated carbon	-110	-105	18.4
C=CC(N=C=O)NC(C)=O + O (water) -> CC(=O)NC(CCO)N=C=O	addition of water to the C=C bond	-51	-1	0.1
C=CC(N=C=O)NC(C)=O + Br (hydrogen bromide) -> CC(=O)NC(N=C=O)C(C)Br	addition of hydrogen bromide to the C=C bond	-83	-37	6.5
C=CC(N=C=O)NC(C)=O + O (water) -> CC(=O)NC(N=C=O)C(C)O	addition of water to the C=C bond	-68	-19	3.3